## Snake of single atoms of B and N, B9N3, computed

Start (Å):
B (0.08, -0.01, 0.00); B (0.89, 1.39, 0.03); B (2.13, 2.16, 0.01); B (3.28, 1.18, 0.04); N (4.17, -0.22, -0.11); N (5.05, -1.37, 0.02); B (6.39, -2.09, -0.03); B (7.49, -0.92, -0.04); B (8.43, 0.40, 0.03); B (9.26, 1.65, 0.00); N (10.65, 1.91, -0.07); B (11.61, 0.75, -0.16)

Relaxed: B9N3
Energy released: 802 kJ/mol, ±2%

---

## Table of single atoms of Cl and Na, Na8Cl14

Start (Å):
Cl (-6.16, -4.04, 0.01); Cl (-3.24, -4.13, 0.12); Cl (-0.29, -4.13, -0.07); Na (2.73, -4.15, 0.11); Cl (5.48, -4.18, -0.01); Na (6.11, -1.75, -0.05); Cl (6.21, 1.11, -0.01); Na (6.19, 4.07, 0.09); Cl (3.27, 4.08, -0.07); Na (0.34, 4.03, -0.03); Cl (-2.72, 4.11, -0.04); Cl (-5.55, 4.09, -0.01); Na (-6.03, 1.76, -0.04); Na (-6.09, -1.18, -0.07); Na (-6.13, -4.10, -2.97); Cl (-6.23, -4.01, -6.21); Cl (-6.00, 4.15, -3.09); Cl (-6.14, 4.02, -6.22); Cl (6.17, -4.23, -3.09); Na (6.12, -4.14, -6.22); Cl (6.23, 4.04, -3.09); Cl (6.12, 4.06, -6.27)

Relaxed: Na8Cl14
Energy released: 17.5 eV, ±2%

Heated to 2200 K, 1.5 ps at each temperature: Na8Cl10 and 2 Cl2 (chlorine)